# Binding of pairs of molecules (computed, isolated molecules, best geometry found, against the relaxed molecules far apart, from a machine-learned potential, ±0.1 kcal/mol)

pair: energy gained on contact (kcal/mol); closest contact
FC(F)(F)CS with c1cnc[nH]1: 6.9; H···N 2.24 Å
[F-] with Cc1ccccc1: 18.0; F···H 1.82 Å
c1cc[nH]c1 with C=O: 5.4; H···O 2.07 Å
C#CC=C=O with FC(F)F: 3.0; C···H 2.70 Å
CO[SiH2]N(C)C with CC(=O)O: 9.2; N···H 1.78 Å
CF with Clc1ccccc1: 2.4; H···C 2.84 Å
SC1=CCCC1 with CCl: 4.4; C···H 2.84 Å
O=C[O-] with Oc1ccccn1: 20.5; O···H 1.39 Å
N#CCCCCl with c1ccoc1: 4.9; H···O 2.62 Å
CC#N with CS(C)(=O)=O: 7.8; N···H 2.55 Å
C=CC/C=C/N with CF: 3.1; H···F 2.27 Å
CSSC with CSSC: 4.3; H···H 2.77 Å